Enthalpies of homolysis, computed (gas phase, 298.15 K, machine-learned potential, ±0.5 kcal/mol):

C=CC(OC(=O)CCC)C(C)=O:

bond: radicals formed, enthalpy of homolysis (kcal/mol)
C-C: [CH]=C + CCCC(=O)O[CH]C(C)=O, 90.8
C-O: C=C[CH]C(C)=O + CCCC([O])=O, 69.4
C-O: C=CC([O])C(C)=O + CCC[C]=O, 98.9
C-C: C=CC(O[C]=O)C(C)=O + [CH2]CC, 95.2
C-C: [CH2]C(=O)OC(C=C)C(C)=O + [CH2]C, 86.0
C-C: [CH2]CC(=O)OC(C=C)C(C)=O + [CH3], 89.9
C-C: C=C[CH]OC(=O)CCC + C[C]=O, 66.7
C-C: C=CC([C]=O)OC(=O)CCC + [CH3], 86.8
C-H: [CH]=CC(OC(=O)CCC)C(C)=O + [H], 111.5
C-H: C=[C]C(OC(=O)CCC)C(C)=O + [H], 110.8
C-H: C=C[C](OC(=O)CCC)C(C)=O + [H], 80.6
C-H: C=CC(OC(=O)[CH]CC)C(C)=O + [H], 94.2
C-H: C=CC(OC(=O)C[CH]C)C(C)=O + [H], 99.2
C-H: [CH2]CCC(=O)OC(C=C)C(C)=O + [H], 101.9
C-H: [CH2]C(=O)C(C=C)OC(=O)CCC + [H], 96.9

N#CC=C=CCCCl:

C-C: [C]#N + [CH]=C=CCCCl, 109.1
C-C: [CH]=C=CC#N + [CH2]CCl, 77.0
C-C: [CH2]C=C=CC#N + [CH2]Cl, 76.3
C-Cl: [CH2]CC=C=CC#N + [Cl], 84.5
C-H: N#C[C]=C=CCCCl + [H], 87.2
C-H: N#CC=C=[C]CCCl + [H], 85.3
C-H: N#CC=C=C[CH]CCl + [H], 87.7
C-H: N#CC=C=CC[CH]Cl + [H], 98.0

CC(=O)Nc1cccc2cc(CO)[nH]c12:

C-C: [CH3] + O=[C]Nc1cccc2cc(CO)[nH]c12, 89.5
C-N: C[C]=O + [NH]c1cccc2cc(CO)[nH]c12, 79.7
C-N: CC([NH])=O + OCc1cc2ccc[c]c2[nH]1, 112.4
C-C: CC(=O)Nc1cccc2c[c][nH]c12 + [CH2]O, 106.7
C-O: [CH2]c1cc2cccc(NC(C)=O)c2[nH]1 + [OH], 78.9
C-H: [CH2]C(=O)Nc1cccc2cc(CO)[nH]c12 + [H], 97.9
N-H: CC(=O)[N]c1cccc2cc(CO)[nH]c12 + [H], 91.7
C-H: CC(=O)Nc1[c]ccc2cc(CO)[nH]c12 + [H], 113.3
C-H: CC(=O)Nc1c[c]cc2cc(CO)[nH]c12 + [H], 113.3
C-H: CC(=O)Nc1cc[c]c2cc(CO)[nH]c12 + [H], 113.7
C-H: CC(=O)Nc1cccc2[c]c(CO)[nH]c12 + [H], 119.9
C-H: CC(=O)Nc1cccc2cc([CH]O)[nH]c12 + [H], 83.4
O-H: CC(=O)Nc1cccc2cc(C[O])[nH]c12 + [H], 105.9
N-H: CC(=O)Nc1cccc2c1[N]C(CO)=C2 + [H], 90.0

NCS:

C-N: [NH2] + [CH2]S, 81.1
C-S: [CH2]N + [SH], 69.1
N-H: [NH]CS + [H], 100.7
C-H: N[CH]S + [H], 90.2
S-H: NC[S] + [H], 87.2

Nc1cc(C(=O)O)[nH]n1:

C-N: [NH2] + O=C(O)c1c[c]n[nH]1, 109.9
C-C: Nc1c[c][nH]n1 + O=[C]O, 113.7
C-O: Nc1cc([C]=O)[nH]n1 + [OH], 110.4
N-H: [NH]c1cc(C(=O)O)[nH]n1 + [H], 91.6
C-H: Nc1[c]c(C(=O)O)[nH]n1 + [H], 121.6
O-H: Nc1cc(C([O])=O)[nH]n1 + [H], 111.8
N-H: NC1=N[N]C(C(=O)O)=C1 + [H], 95.9

CN(C)c1cc(C=O)nc(N(C)C)c1:

C-N: [CH3] + C[N]c1cc(C=O)nc(N(C)C)c1, 75.3
C-N: C[N]C + CN(C)c1c[c]cc(C=O)n1, 97.6
C-C: CN(C)c1c[c]nc(N(C)C)c1 + [CH]=O, 94.6
C-N: CN(C)c1c[c]nc(C=O)c1 + C[N]C, 96.4
C-N: C[N]c1cc(N(C)C)cc(C=O)n1 + [CH3], 74.6
C-H: [CH2]N(C)c1cc(C=O)nc(N(C)C)c1 + [H], 90.6
C-H: CN(C)c1[c]c(C=O)nc(N(C)C)c1 + [H], 114.8
C-H: CN(C)c1cc([C]=O)nc(N(C)C)c1 + [H], 93.0
C-H: [CH2]N(C)c1cc(N(C)C)cc(C=O)n1 + [H], 91.0
C-H: CN(C)c1[c]c(N(C)C)nc(C=O)c1 + [H], 110.7

C#CC1CCCCC1C#C:

C-C: [C]#C + C#CC1[CH]CCCC1, 124.7
C-H: [C]#CC1CCCCC1C#C + [H], 133.0
C-H: C#C[C]1CCCCC1C#C + [H], 88.2
C-H: C#CC1[CH]CCCC1C#C + [H], 100.3
C-H: C#CC1C[CH]CCC1C#C + [H], 99.4

FC(F)(F)c1nnon1:

C-F: [F] + F[C](F)c1nnon1, 118.3
C-C: F[C](F)F + [c]1nnon1, 111.3